# Reaction energies (computed, isolated molecules, 298.15 K, ±0.03 eV)

reaction: type | reaction enthalpy (eV) | ΔG (eV)
COc1ccc(COS(C)(=O)=O)cc1 + nitric acid, O[N+](=O)[O-] -> COc1ccc(COS(C)(=O)=O)c([N+](=O)[O-])c1 + water, O: nitration of the aromatic ring with nitric acid | -1.122 | -1.054
CCCC(=O)N(C)C[N+](=O)[O-] + chlorine, ClCl -> CCCC(=O)N(C)C(Cl)[N+](=O)[O-] + hydrogen chloride, Cl: chlorination of a saturated carbon | -1.005 | -0.975
C=NOC(=O)CCl + water, O -> C=NOC(=O)CO + hydrogen chloride, Cl: exchange of chlorine for hydroxyl | 0.021 | 0.055
NCCNc1cccc(S)c1 + nitric acid, O[N+](=O)[O-] -> NCCNc1ccc([N+](=O)[O-])c(S)c1 + water, O: nitration of the aromatic ring with nitric acid | -1.314 | -1.216
C=COCC(=C)N + 1,3-butadiene, C=CC=C -> C=COCC1(N)CC=CCC1: Diels-Alder reaction with 1,3-butadiene | -1.585 | -0.929
O=CC1CCN(C=O)C1 + methane, C -> formaldehyde, C=O + CC1CCN(C=O)C1: exchange of groups with methane | 0.407 | 0.351
CN(C)CS(=O)(=O)NCBr + hydrogen chloride, Cl -> CN(C)CS(=O)(=O)NCCl + hydrogen bromide, Br: exchange of bromine for chlorine | 0.087 | 0.085
C#CCC1C(=O)NC(=O)C1S + chlorine, ClCl -> C#CCC1(Cl)C(=O)NC(=O)C1S + hydrogen chloride, Cl: chlorination of a saturated carbon | -1.114 | -1.075